## Electron affinities of radicals (computed, isolated molecules, 298.15 K, ±0.02 eV)

radical,anion,electron affinity (eV)
CN(C)c1ccccc1[O],CN(C)c1ccccc1[O-],2.005